# Calculated reaction thermochemistry (isolated molecules, 298.15 K, ±0.8 kcal/mol)

reaction,type,ΔH (kcal/mol)
O=C1OCC1c1ccc(Cl)cc1 + O[N+](=O)[O-] (nitric acid) → O=C1OCC1c1ccc(Cl)c([N+](=O)[O-])c1 + O (water),nitration of the aromatic ring with nitric acid,-22.8
O=C1OCC1c1ccc(Cl)cc1 + ClCl (chlorine) → O=C1OCC1c1ccc(Cl)c(Cl)c1 + Cl (hydrogen chloride),chlorination of the aromatic ring,-27.0
O=C1OCC1c1ccc([N+](=O)[O-])cc1 + O[N+](=O)[O-] (nitric acid) → O=C1OCC1c1ccc([N+](=O)[O-])cc1[N+](=O)[O-] + O (water),nitration of the aromatic ring with nitric acid,-26.2
O=C1OCC1c1ccc([N+](=O)[O-])cc1 + ClCl (chlorine) → O=C1OCC1(Cl)c1ccc([N+](=O)[O-])cc1 + Cl (hydrogen chloride),chlorination of a saturated carbon,-25.7
O=C1OCC1c1ccco1 + ClCl (chlorine) → O=C1OC(Cl)C1c1ccco1 + Cl (hydrogen chloride),chlorination of a saturated carbon,-29.8
O=C1OCC1c1ccco1 + ClCl (chlorine) → O=C1OCC1c1ccc(Cl)o1 + Cl (hydrogen chloride),chlorination of the aromatic ring,-26.2